Bond lengths and angles, computed (gas phase, atoms numbered as in the SMILES, hydrogens last)

**N/N=C/C=C/c1ccccc1**

| bond | length (Å) |
| --- | --- |
| N1-N2 | 1.377 |
| N2=C3 | 1.283 |
| C3-C4 | 1.443 |
| C4=C5 | 1.345 |
| C5-C6 | 1.462 |
| C6:C7 | 1.398 |
| C7:C8 | 1.390 |
| C8:C9 | 1.389 |
| C9:C10 | 1.393 |
| C10:C11 | 1.386 |
| C11:C6 | 1.401 |
| N1-H12 | 1.007 |
| N1-H13 | 1.014 |
| C3-H14 | 1.094 |
| C4-H15 | 1.082 |
| C5-H16 | 1.086 |
| C7-H17 | 1.082 |
| C8-H18 | 1.081 |
| C9-H19 | 1.081 |
| C10-H20 | 1.081 |
| C11-H21 | 1.081 |

| angle | value (degrees) |
| --- | --- |
| N1-N2-C3 | 116.5 |
| N2-C3-C4 | 120.3 |
| C3-C4-C5 | 122.3 |
| C4-C5-C6 | 126.7 |
| C5-C6-C7 | 118.8 |
| C5-C6-C11 | 122.9 |
| C7-C6-C11 | 118.2 |
| C6-C7-C8 | 121.1 |
| C7-C8-C9 | 120.0 |
| C8-C9-C10 | 119.5 |
| C9-C10-C11 | 120.4 |
| C10-C11-C6 | 120.7 |

**N/N=C/C=C\c1ccccc1**

| bond | length (Å) |
| --- | --- |
| N1-N2 | 1.375 |
| N2=C3 | 1.284 |
| C3-C4 | 1.448 |
| C4=C5 | 1.346 |
| C5-C6 | 1.471 |
| C6:C7 | 1.399 |
| C7:C8 | 1.388 |
| C8:C9 | 1.391 |
| C9:C10 | 1.391 |
| C10:C11 | 1.390 |
| C11:C6 | 1.399 |
| N1-H12 | 1.007 |
| N1-H13 | 1.014 |
| C3-H14 | 1.091 |
| C4-H15 | 1.082 |
| C5-H16 | 1.084 |
| C7-H17 | 1.082 |
| C8-H18 | 1.081 |
| C9-H19 | 1.081 |
| C10-H20 | 1.081 |
| C11-H21 | 1.081 |

| angle | value (degrees) |
| --- | --- |
| N1-N2-C3 | 116.4 |
| N2-C3-C4 | 119.2 |
| C3-C4-C5 | 126.2 |
| C4-C5-C6 | 127.3 |
| C5-C6-C7 | 119.1 |
| C5-C6-C11 | 122.5 |
| C7-C6-C11 | 118.3 |
| C6-C7-C8 | 121.0 |
| C7-C8-C9 | 120.1 |
| C8-C9-C10 | 119.6 |
| C9-C10-C11 | 120.3 |
| C10-C11-C6 | 120.7 |

**N/N=C\C=C\c1ccccc1**

| bond | length (Å) |
| --- | --- |
| N1-N2 | 1.384 |
| N2=C3 | 1.286 |
| C3-C4 | 1.451 |
| C4=C5 | 1.346 |
| C5-C6 | 1.462 |
| C6:C7 | 1.398 |
| C7:C8 | 1.390 |
| C8:C9 | 1.389 |
| C9:C10 | 1.393 |
| C10:C11 | 1.386 |
| C11:C6 | 1.401 |
| N1-H12 | 1.013 |
| N1-H13 | 1.007 |
| C3-H14 | 1.084 |
| C4-H15 | 1.082 |
| C5-H16 | 1.086 |
| C7-H17 | 1.082 |
| C8-H18 | 1.081 |
| C9-H19 | 1.081 |
| C10-H20 | 1.081 |
| C11-H21 | 1.081 |

| angle | value (degrees) |
| --- | --- |
| N1-N2-C3 | 117.3 |
| N2-C3-C4 | 127.5 |
| C3-C4-C5 | 121.4 |
| C4-C5-C6 | 126.8 |
| C5-C6-C7 | 118.7 |
| C5-C6-C11 | 122.9 |
| C7-C6-C11 | 118.3 |
| C6-C7-C8 | 121.1 |
| C7-C8-C9 | 120.0 |
| C8-C9-C10 | 119.6 |
| C9-C10-C11 | 120.4 |
| C10-C11-C6 | 120.6 |

**O=C(O)CC(=O)O/N=C\Br**

| bond | length (Å) |
| --- | --- |
| O1=C2 | 1.198 |
| C2-O3 | 1.332 |
| C2-C4 | 1.527 |
| C4-C5 | 1.503 |
| C5=O6 | 1.200 |
| C5-O7 | 1.358 |
| O7-N8 | 1.405 |
| N8=C9 | 1.267 |
| C9-Br10 | 1.872 |
| O3-H11 | 0.975 |
| C4-H12 | 1.093 |
| C4-H13 | 1.086 |
| C9-H14 | 1.079 |

| angle | value (degrees) |
| --- | --- |
| O1-C2-O3 | 122.3 |
| O1-C2-C4 | 120.0 |
| O3-C2-C4 | 117.6 |
| C2-C4-C5 | 117.0 |
| C4-C5-O6 | 126.4 |
| C4-C5-O7 | 108.9 |
| O6-C5-O7 | 124.7 |
| C5-O7-N8 | 112.2 |
| O7-N8-C9 | 111.4 |
| N8-C9-Br10 | 127.4 |

**c1cnn(CSc2cc3c(nn2)CCC3)c1**

| bond | length (Å) |
| --- | --- |
| C1:C2 | 1.408 |
| C2:N3 | 1.328 |
| N3:N4 | 1.348 |
| N4-C5 | 1.433 |
| C5-S6 | 1.812 |
| S6-C7 | 1.761 |
| C7:C8 | 1.412 |
| C8:C9 | 1.365 |
| C9:C10 | 1.409 |
| C10:N11 | 1.314 |
| N11:N12 | 1.349 |
| C10-C13 | 1.503 |
| C13-C14 | 1.539 |
| C14-C15 | 1.543 |
| N4:C16 | 1.355 |
| C16:C1 | 1.376 |
| N12:C7 | 1.324 |
| C15-C9 | 1.502 |
| C1-H17 | 1.075 |
| C2-H18 | 1.076 |
| C5-H19 | 1.086 |
| C5-H20 | 1.085 |
| C8-H21 | 1.082 |
| C13-H22 | 1.093 |
| C13-H23 | 1.087 |
| C14-H24 | 1.087 |
| C14-H25 | 1.090 |
| C15-H26 | 1.088 |
| C15-H27 | 1.093 |
| C16-H28 | 1.075 |

| angle | value (degrees) |
| --- | --- |
| C2-C1-C16 | 104.6 |
| C1-C2-N3 | 111.8 |
| C2-N3-N4 | 104.5 |
| N3-N4-C5 | 119.1 |
| N3-N4-C16 | 112.7 |
| C5-N4-C16 | 128.1 |
| N4-C5-S6 | 114.4 |
| C5-S6-C7 | 101.5 |
| S6-C7-C8 | 116.8 |
| S6-C7-N12 | 119.1 |
| C8-C7-N12 | 124.1 |
| C7-C8-C9 | 115.7 |
| C8-C9-C10 | 117.6 |
| C8-C9-C15 | 132.5 |

**N[C@@H](C(=O)NCCF)c1ccc([N+](=O)[O-])cc1**

| bond | length (Å) |
| --- | --- |
| N1-C2 | 1.459 |
| C2-C3 | 1.533 |
| C3=O4 | 1.219 |
| C3-N5 | 1.349 |
| N5-C6 | 1.445 |
| C6-C7 | 1.508 |
| C7-F8 | 1.390 |
| C2-C9 | 1.513 |
| C9:C10 | 1.394 |
| C10:C11 | 1.389 |
| C11:C12 | 1.385 |
| C12-N13 | 1.468 |
| N13=O14 | 1.222 |
| N13-O15 | 1.222 |
| C12:C16 | 1.387 |
| C16:C17 | 1.386 |
| C17:C9 | 1.396 |
| N1-H18 | 1.012 |
| N1-H19 | 1.012 |
| C2-H20 | 1.093 |
| N5-H21 | 1.007 |
| C6-H22 | 1.088 |
| C6-H23 | 1.089 |
| C7-H24 | 1.089 |
| C7-H25 | 1.089 |
| C10-H26 | 1.080 |
| C11-H27 | 1.078 |
| C16-H28 | 1.078 |
| C17-H29 | 1.081 |

| angle | value (degrees) |
| --- | --- |
| N1-C2-C3 | 111.2 |
| N1-C2-C9 | 111.2 |
| C3-C2-C9 | 107.0 |
| C2-C3-O4 | 120.7 |
| C2-C3-N5 | 115.0 |
| O4-C3-N5 | 124.3 |
| C3-N5-C6 | 120.8 |
| N5-C6-C7 | 111.9 |
| C6-C7-F8 | 109.0 |
| C2-C9-C10 | 121.3 |
| C2-C9-C17 | 119.1 |
| C10-C9-C17 | 119.6 |
| C9-C10-C11 | 120.5 |
| C10-C11-C12 | 118.6 |